**Effects of one substituent, computed (gas phase, 298.15 K, machine-learned potential, ±0.02 eV)**

**Addition of methanol to the carbonyl group with CO**

substituent	molecule	product	reaction enthalpy (eV)
bromo	O=C(CBr)CCO	COC(O)(CBr)CCO	-0.430
fluoro	O=C(CF)CCO	COC(O)(CF)CCO	-0.396
phenyl	O=C(CCO)Cc1ccccc1	COC(O)(CCO)Cc1ccccc1	-0.387
carboxymethyl	O=C(O)CCC(=O)CCO	COC(O)(CCO)CCC(=O)O	-0.354
methoxymethyl	COCCC(=O)CCO	COCCC(O)(CCO)OC	-0.321

**Bond dissociation enthalpy**

substituent	molecule	product	bond dissociation enthalpy (eV)
2-thienyl	Fc1ccc(CSCc2cccs2)cc1	Fc1ccc(C[S])cc1 + [CH2]c1cccs1	2.703
acetamido	CC(=O)NCSCc1ccc(F)cc1	[CH2]NC(C)=O + Fc1ccc(C[S])cc1	3.084
trimethylsilyl	C[Si](C)(C)CSCc1ccc(F)cc1	[CH2][Si](C)(C)C + Fc1ccc(C[S])cc1	3.235
H	CSCc1ccc(F)cc1	[CH3] + Fc1ccc(C[S])cc1	3.257
methylsulfinyl	CS(=O)CSCc1ccc(F)cc1	[CH2]S(C)=O + Fc1ccc(C[S])cc1	3.366

**Proton affinity**

substituent	molecule	product	proton affinity (eV)
chloro	OCN1CCOC(Cl)C1	OC[NH+]1CCOC(Cl)C1	9.570
hydroxy	OCN1CCOC(O)C1	OC[NH+]1CCOC(O)C1	9.769
methylthio	CSC1CN(CO)CCO1	CSC1C[NH+](CO)CCO1	9.791
methylsulfonyl	CS(=O)(=O)C1CN(CO)CCO1	CS(=O)(=O)C1C[NH+](CO)CCO1	9.810
acetoxy	CC(=O)OC1CN(CO)CCO1	CC(=O)OC1C[NH+](CO)CCO1	9.842